Computed conformers (isolated molecules, atoms numbered as in the SMILES, hydrogens last, ±0.1 kcal/mol)

COCCOCOCC=O

conformer: shape | energy above the lowest (kcal/mol)
- 1: C1-O2-C3-C4 -101°; O2-C3-C4-O5 68°; C3-C4-O5-C6 -174°; C4-O5-C6-O7 74°; O5-C6-O7-C8 68° | 0.00
- 2: C1-O2-C3-C4 -62°; O2-C3-C4-O5 -47°; C3-C4-O5-C6 -85°; C4-O5-C6-O7 67°; O5-C6-O7-C8 64° | 1.99
- 3: C1-O2-C3-C4 81°; O2-C3-C4-O5 -179°; C3-C4-O5-C6 179°; C4-O5-C6-O7 -67°; O5-C6-O7-C8 -64° | 2.23
- 4: C1-O2-C3-C4 -179°; O2-C3-C4-O5 -178°; C3-C4-O5-C6 -71°; C4-O5-C6-O7 91°; O5-C6-O7-C8 72° | 2.35
- 5: C1-O2-C3-C4 99°; O2-C3-C4-O5 -66°; C3-C4-O5-C6 165°; C4-O5-C6-O7 -64°; O5-C6-O7-C8 -59° | 2.51

COCCOCOCCC(=O)O

- 1: C1-O2-C3-C4 68°; O2-C3-C4-O5 61°; C3-C4-O5-C6 179°; C4-O5-C6-O7 -65°; O5-C6-O7-C8 -64° | 0.00
- 2: C1-O2-C3-C4 -177°; O2-C3-C4-O5 71°; C3-C4-O5-C6 -94°; C4-O5-C6-O7 -73°; O5-C6-O7-C8 -64°; hydrogen bond O12-H···O7 1.83 Å | 0.34
- 3: C1-O2-C3-C4 176°; O2-C3-C4-O5 -72°; C3-C4-O5-C6 171°; C4-O5-C6-O7 68°; O5-C6-O7-C8 71° | 0.66
- 4: C1-O2-C3-C4 72°; O2-C3-C4-O5 67°; C3-C4-O5-C6 -86°; C4-O5-C6-O7 -65°; O5-C6-O7-C8 -65° | 1.02
- 5: C1-O2-C3-C4 -177°; O2-C3-C4-O5 69°; C3-C4-O5-C6 -97°; C4-O5-C6-O7 -73°; O5-C6-O7-C8 -69° | 1.43

COCCOCOCCOC

- 1: C1-O2-C3-C4 -92°; O2-C3-C4-O5 71°; C3-C4-O5-C6 -170°; C4-O5-C6-O7 66°; O5-C6-O7-C8 62° | 0.00
- 2: C1-O2-C3-C4 -178°; O2-C3-C4-O5 59°; C3-C4-O5-C6 70°; C4-O5-C6-O7 -78°; O5-C6-O7-C8 -64° | 0.01
- 3: C1-O2-C3-C4 -88°; O2-C3-C4-O5 71°; C3-C4-O5-C6 179°; C4-O5-C6-O7 -68°; O5-C6-O7-C8 -69° | 0.82
- 4: C1-O2-C3-C4 -83°; O2-C3-C4-O5 -179°; C3-C4-O5-C6 -178°; C4-O5-C6-O7 -66°; O5-C6-O7-C8 -71° | 0.96
- 5: C1-O2-C3-C4 91°; O2-C3-C4-O5 -68°; C3-C4-O5-C6 -175°; C4-O5-C6-O7 -65°; O5-C6-O7-C8 -90° | 1.53